## Tautomers, computed (gas phase, 298.15 K, ±1.5 to 4 kJ/mol)

tautomer A                            tautomer B                            ΔH (A to B) (kJ/mol)  ΔG (A to B) (kJ/mol)  B at equilibrium (%)
C#CCCOCC=N                            C#CCCOC=CN                            -3.6                  -6.0                  92
C=C(O)OC(CC(F)(F)F)=C(O)OC            COC(=O)C(CC(F)(F)F)OC(C)=O            -209.0                -209.8                >99
C=C(O)OC(CC(F)(F)F)C(=O)OC            COC(=O)C(CC(F)(F)F)OC(C)=O            -114.1                -118.9                >99
COC(O)=C(CC(F)(F)F)OC(C)=O            COC(=O)C(CC(F)(F)F)OC(C)=O            -99.6                 -100.2                >99
CN(C)C(N=C(O)c1ccccc1)N(C)C           CN(C)C(NC(=O)c1ccccc1)N(C)C           -38.1                 -43.2                 >99
C=C(O)C1CCC(S)C1                      CC(=O)C1CCC(S)C1                      -45.2                 -51.1                 >99
CC(O)=C1CCC(S)C1                      CC(=O)C1CCC(S)C1                      -36.8                 -38.0                 >99
C=Cc1nc(OC(=C)O)co1                   C=Cc1nc(OC(C)=O)co1                   -107.6                -110.6                >99
C=C(O)OC(=C)COC=CC1CO1                C=C(COC=CC1CO1)OC(C)=O                -110.2                -115.0                >99
COc1ccc(C(=CO)CC2CC2)cc1              COc1ccc(C(C=O)CC2CC2)cc1              -22.7                 -24.7                 >99
O=NCC#Cc1cnc(OC(=O)c2ccc3cnncc3c2)s1  O=C(Oc1ncc(C#CC=NO)s1)c1ccc2cnncc2c1  -82.8                 -78.8                 >99
C=C(O)c1ccc2cc(-c3ccccc3)oc2c1        CC(=O)c1ccc2cc(-c3ccccc3)oc2c1        -53.2                 -54.4                 >99
OC1=c2ccccc2=NC1                      Oc1c[nH]c2ccccc12                     -88.1                 -92.6                 >99
O=C1CNc2ccccc21                       Oc1c[nH]c2ccccc12                     13.9                  9.1                   2
CC(O)=Nc1cccc([N+](=O)[O-])c1C        CC(=O)Nc1cccc([N+](=O)[O-])c1C        -34.7                 -36.1                 >99
C=C(O)Nc1cccc([N+](=O)[O-])c1C        CC(=O)Nc1cccc([N+](=O)[O-])c1C        -96.2                 -100.1                >99
C=C(O)c1cccc(C=CCS)c1                 CC(=O)c1cccc(C=CCS)c1                 -56.5                 -56.9                 >99